Calculated enthalpies of homolysis of N=C(CC(N)=O)OCCCl (isolated molecules, 298.15 K, ±0.5 kcal/mol)

bond: radicals formed | enthalpy of homolysis (kcal/mol)
C-O: N=C([O])CC(N)=O + [CH2]CCl | 81.7
C-C: [CH2]C(=N)OCCCl + N[C]=O | 82.7
C-Cl: [CH2]COC(=N)CC(N)=O + [Cl] | 86.0
C-C: [CH2]OC(=N)CC(N)=O + [CH2]Cl | 89.7
C-H: N=C([CH]C(N)=O)OCCCl + [H] | 92.3
C-C: N=[C]OCCCl + [CH2]C(N)=O | 93.0
C-H: N=C(CC(N)=O)O[CH]CCl + [H] | 96.7
C-H: N=C(CC(N)=O)OC[CH]Cl + [H] | 98.3
C-O: N=[C]CC(N)=O + [O]CCCl | 98.4
N-H: [N]=C(CC(N)=O)OCCCl + [H] | 100.0
C-N: N=C(C[C]=O)OCCCl + [NH2] | 101.8
N-H: [NH]C(=O)CC(=N)OCCCl + [H] | 114.9